Isomers, calculated (isolated molecules, 298.15 K)

C5H8S (±0.16 kcal/mol):

isomer: enthalpy above the lowest of these (kcal/mol)
- C=C(C)/C=C\S: 2.4
- C=C(C)/C=C/S: 0.0

C14H11F3 (±0.7 kcal/mol):

- Fc1ccc(Cc2cccc(C(F)F)c2)cc1: 0.0
- FC(F)(F)c1ccc2cccc(C3CC3)c2c1: 1.6

C13H19N5O (±0.3 kcal/mol):

- CC(=O)Nc1ccnc(/N=C\[C@H]2CNC[C@@H](N)C2)c1: 2.9
- CC(=O)Nc1ccnc(/N=C/[C@H]2CNC[C@@H](N)C2)c1: 0.0
- CC(=O)Nc1ccnc(/N=C\[C@H]2CNC[C@H](N)C2)c1: 4.5

C9H12O4 (±0.2 kcal/mol):

- COC(=O)[C@H]1COC(=O)[C@H]1C1CC1: 0.5
- COC(=O)[C@H]1COC(=O)[C@@H]1C1CC1: 0.0

C4H6F4O (±0.4 kcal/mol):

- FCCOCC(F)(F)F: 14.5
- FC(F)COCC(F)F: 19.5
- OC[C@H](F)CC(F)(F)F: 0.0
- O[C@H](CF)CC(F)(F)F: 0.1
- O[C@H](CC(F)F)C(F)F: 4.4
- CO[C@H](F)CC(F)(F)F: 2.9

C11H14N4O4S3 (±0.9 kcal/mol):

- CSc1cnc([C@H](C)S(=O)(=O)c2cc[nH]n2)cc1S(N)(=O)=O: 0.0
- CS[C@H](NNc1nnoc1S(C)(=O)=O)Oc1cccc(S)c1: 62.4
- CS(=O)(=O)[C@H]1CCS[C@@]2(OC(=O)c3nccnn3)NCS[C@H]12: 9.7

C10H12F3N3O4 (±0.3 kcal/mol):

- NC(=O)C[C@H](O[C@H]1COCc2[nH]ncc21)OC(F)(F)F: 0.0
- NC(=O)C[C@H](O[C@@H]1COCc2[nH]ncc21)OC(F)(F)F: 0.6

C9H16O3 (±0.2 kcal/mol):

- CCOC[C@H]1CCC[C@H]1C(=O)O: 2.0
- CCOC[C@H]1CCC[C@@H]1C(=O)O: 0.0